Tautomeric equilibria (calculated, gas phase, 298.15 K, from a machine-learned potential, ±0.7 kcal/mol)

| tautomer A | tautomer B | ΔH (A to B) (kcal/mol) | ΔG (A to B) (kcal/mol) | B at equilibrium (%) |
| --- | --- | --- | --- | --- |
| CS(=O)(=O)c1cccc(NC(=O)CC=O)c1 | CS(=O)(=O)c1cccc(NC(O)=CC=O)c1 | 4.3 | 5.3 | <1 |
| CS(=O)(=O)c1cccc(NC(=O)CC=O)c1 | CS(=O)(=O)c1cccc(N=C(O)C=CO)c1 | 14.8 | 15.4 | <1 |
| CS(=O)(=O)c1cccc(NC(=O)CC=O)c1 | CS(=O)(=O)c1cccc(N=C(O)CC=O)c1 | 11.7 | 11.8 | <1 |
| CS(=O)(=O)c1cccc(NC(=O)CC=O)c1 | CS(=O)(=O)c1cccc(NC(=O)C=CO)c1 | -1.9 | -1.0 | 85 |
| CS(=O)(=O)c1cccc(NC(=O)CCO)c1 | CS(=O)(=O)c1cccc(NC(O)=CCO)c1 | 22.7 | 22.7 | <1 |
| CS(=O)(=O)c1cccc(NC(=O)CCO)c1 | CS(=O)(=O)c1cccc(N=C(O)CCO)c1 | 10.7 | 11.0 | <1 |
| CS(=O)(=O)c1cccc(NC(=O)CO)c1 | CS(=O)(=O)c1cccc(NC(O)C=O)c1 | 16.6 | 16.7 | <1 |
| CS(=O)(=O)c1cccc(NC(=O)CO)c1 | CS(=O)(=O)c1cccc(N=C(O)CO)c1 | 11.2 | 11.3 | <1 |
| CS(=O)(=O)c1cccc(NC(=O)CO)c1 | CS(=O)(=O)c1cccc(NC(O)=CO)c1 | 22.8 | 22.8 | <1 |
| CS(=O)(=O)c1cccc(NC(=O)C[N+](=O)[O-])c1 | CS(=O)(=O)c1cccc(NC(O)=C[N+](=O)[O-])c1 | 9.9 | 10.8 | <1 |
| CS(=O)(=O)c1cccc(NC(=O)C[N+](=O)[O-])c1 | CS(=O)(=O)c1cccc(N=C(O)C=[N+]([O-])O)c1 | 17.4 | 17.9 | <1 |
| CS(=O)(=O)c1cccc(NC(=O)C[N+](=O)[O-])c1 | CS(=O)(=O)c1cccc(NC(=O)C=[N+]([O-])O)c1 | 6.4 | 6.6 | <1 |
| CS(=O)(=O)c1cccc(NC(=O)C[N+](=O)[O-])c1 | CS(=O)(=O)c1cccc(N=C(O)C[N+](=O)[O-])c1 | 11.9 | 12.1 | <1 |
| CSCC(=O)Nc1cccc(-c2ccccc2)c1 | CSC=C(O)Nc1cccc(-c2ccccc2)c1 | 20.1 | 20.0 | <1 |
| CSCC(=O)Nc1cccc(-c2ccccc2)c1 | CSCC(O)=Nc1cccc(-c2ccccc2)c1 | 13.4 | 13.2 | <1 |
| CSCC(=O)Nc1cccc(Br)c1 | CSCC(O)=Nc1cccc(Br)c1 | 13.3 | 13.2 | <1 |
| CSCC(=O)Nc1cccc(Br)c1 | CSC=C(O)Nc1cccc(Br)c1 | 19.8 | 19.7 | <1 |